## Calculated tautomers (isolated molecules, 298.15 K, ±0.6 kcal/mol)

tautomer A: tautomer B, ΔH (A to B) (kcal/mol), ΔG (A to B) (kcal/mol)
OC(=CBr)CC(O)Oc1ccccc1: O=C(CBr)CC(O)Oc1ccccc1, -9.8, -9.6
OC(=CC(O)Oc1ccccc1)CBr: O=C(CBr)CC(O)Oc1ccccc1, -9.3, -9.3
O=[N+]([O-])C=C(O)CC(O)CCl: O=C(CC(O)CCl)C[N+](=O)[O-], 0.1, -1.5
[O-][N+](O)=CC(O)=CC(O)CCl: O=C(CC(O)CCl)C[N+](=O)[O-], -13.8, -14.6
[O-][N+](O)=C=C(O)CC(O)CCl: O=C(CC(O)CCl)C[N+](=O)[O-], -43.8, -44.0
O=C(C=[N+]([O-])O)CC(O)CCl: O=C(CC(O)CCl)C[N+](=O)[O-], -7.9, -8.7
OC(=CC(O)C(F)F)CC1CCC1: O=C(CC1CCC1)CC(O)C(F)F, -10.0, -10.2
OC(=CC1CCC1)CC(O)C(F)F: O=C(CC1CCC1)CC(O)C(F)F, -10.7, -10.8
OC(=CC1CCC1)CC(O)c1ccncc1: O=C(CC1CCC1)CC(O)c1ccncc1, -10.3, -9.5
OC(=CC(O)c1ccncc1)CC1CCC1: O=C(CC1CCC1)CC(O)c1ccncc1, -11.1, -10.6